Calculated positions (bohr), displacements from the relaxed shape (bohr), forces (hartree/bohr, ±0.00018) and work on the way back, half of force times distance (hartree), distorted molecules. Atoms in the order of the SMILES, hydrogens last

## C=C(C#CC)/C=C\S(C)(=O)=O

atom x y z dx dy dz Fx Fy Fz work
C1 -1.578 -3.554 0.247 0.008 -0.089 -0.007 0.0094 0.0634 -0.0381 0.0027
C2 -1.445 -1.205 -0.906 -0.029 -0.046 -0.117 -0.0256 0.0166 0.0355 0.0021
C3 -3.191 0.890 -0.092 -0.081 0.042 0.032 0.0735 -0.1048 -0.0332 0.0057
C4 -4.413 2.623 0.507 0.055 0.012 0.126 -0.0550 0.0720 0.0035 0.0009
C5 -6.173 4.684 0.977 -0.038 -0.029 -0.036 0.0504 0.0174 0.0044 0.0013
C6 0.421 -0.242 -2.777 0.003 0.282 0.020 0.0832 -0.0957 0.0837 0.0125
C7 2.991 -0.958 -2.735 0.078 -0.044 0.124 -0.0630 0.0429 -0.0651 0.0074
S8 4.886 -2.348 -0.618 0.030 -0.145 -0.146 0.0176 0.1276 0.0700 0.0141
C9 4.251 -0.521 2.228 0.078 -0.128 -0.019 -0.0558 0.0366 -0.0136 0.0044
O10 4.143 -4.721 0.005 -0.007 0.051 -0.016 -0.0245 -0.1234 0.0091 0.0031
O11 7.368 -1.593 -1.249 -0.024 0.033 -0.020 0.0277 -0.0110 -0.0209 0.0003
H12 -0.292 -4.962 -0.240 0.014 -0.004 0.045 0.0180 -0.0212 -0.0076 0.0000
H13 -2.956 -3.913 1.607 0.066 -0.064 -0.046 -0.0208 -0.0033 0.0184 0.0010
H14 -6.720 5.877 -0.558 -0.162 0.048 0.102 0.0030 -0.0013 -0.0183 0.0012
H15 -5.249 5.934 2.321 0.003 -0.013 -0.081 -0.0054 0.0027 0.0056 0.0003
H16 -7.758 3.922 1.751 0.149 -0.103 -0.045 -0.0483 -0.0171 0.0262 0.0033
H17 -0.214 0.408 -4.402 0.179 -0.035 0.011 -0.0300 0.0425 -0.0705 0.0038
H18 4.119 -0.410 -4.421 0.093 -0.060 0.056 -0.0094 -0.0024 0.0132 0.0000
H19 2.049 -0.630 2.738 -0.150 0.003 -0.019 0.0522 -0.0042 -0.0084 0.0038
H20 5.460 -1.115 3.747 0.062 0.032 0.031 0.0028 -0.0086 0.0042 0.0000
H21 4.594 1.571 1.852 -0.033 0.001 -0.010 -0.0001 -0.0285 0.0017 0.0000

Sum of the work: 0.0679 hartree. Energy above the relaxed shape: 0.0685 hartree

## CS/N=C/C=C\c1ccc(C(F)(F)F)cc1

atom x y z dx dy dz Fx Fy Fz work
C1 -3.233 6.902 -7.744 -0.046 -0.017 0.137 0.0094 0.0283 -0.0528 0.0041
S2 -1.685 4.372 -6.503 0.056 0.200 0.032 0.0185 -0.0413 -0.0021 0.0036
N3 -2.066 5.008 -3.489 0.074 0.087 -0.021 0.0312 -0.0416 0.0496 0.0012
C4 -1.036 3.308 -1.822 0.229 -0.055 -0.005 -0.0800 0.1368 0.0129 0.0130
C5 -1.413 4.044 0.847 0.106 0.066 0.007 0.0339 -0.1059 0.0046 0.0017
C6 -0.880 2.371 2.879 -0.048 -0.130 0.085 -0.0255 0.1011 -0.0538 0.0082
C7 0.118 -0.018 2.613 -0.022 0.081 -0.063 0.0220 -0.0778 0.0111 0.0037
C8 -0.798 -1.893 0.886 0.049 0.020 -0.146 0.0327 0.0150 0.0547 0.0030
C9 0.183 -4.334 1.116 0.055 0.018 0.138 -0.0913 -0.0140 -0.1096 0.0102
C10 2.043 -5.003 2.597 -0.052 0.002 0.011 0.0713 -0.0088 0.0458 0.0016
C11 3.212 -7.562 2.553 0.087 0.081 -0.057 -0.0261 -0.0423 0.0319 0.0038
F12 2.215 -8.885 4.657 -0.027 0.087 0.078 0.0119 0.0127 -0.0244 0.0006
F13 5.706 -7.726 2.866 0.059 -0.068 0.068 -0.0077 0.0115 -0.0077 0.0009
F14 2.558 -8.947 0.536 0.042 -0.023 0.013 0.0069 0.0093 0.0052 -0.0001
C15 3.028 -3.270 4.327 -0.041 -0.034 0.053 0.0082 0.0267 0.0143 0.0002
C16 1.970 -0.794 4.414 -0.116 0.018 0.093 0.0177 -0.0332 -0.0161 0.0021
H17 -5.191 6.878 -7.414 -0.031 -0.153 -0.088 -0.0239 0.0052 0.0151 0.0007
H18 -3.138 6.772 -9.886 -0.084 0.068 0.037 0.0070 0.0001 0.0246 -0.0002
H19 -2.219 8.594 -7.154 -0.041 -0.014 0.144 -0.0108 0.0043 -0.0014 -0.0001
H20 -0.282 1.684 -2.348 0.000 0.052 0.000 0.0386 -0.0720 -0.0242 0.0019
H21 -2.126 5.776 1.237 0.126 -0.074 0.015 -0.0194 0.0516 0.0073 0.0031
H22 -0.975 3.296 4.678 -0.021 -0.009 0.004 -0.0007 -0.0046 0.0110 -0.0001
H23 -2.364 -1.378 -0.203 0.060 0.057 -0.029 -0.0184 -0.0020 -0.0195 0.0003
H24 -0.728 -5.784 -0.329 -0.078 -0.046 -0.027 0.0243 0.0280 0.0351 0.0021
H25 4.681 -3.825 5.559 0.091 -0.067 0.025 -0.0242 0.0095 -0.0146 0.0016
H26 2.854 0.542 5.675 0.011 -0.021 0.045 -0.0057 0.0036 0.0028 0.0000

Sum of the work: 0.0671 hartree. Energy above the relaxed shape: 0.0669 hartree